**Enthalpies of isomers, calculated (gas phase, 298.15 K)**

C7H14FN (±0.018 eV)

isomer: ΔH relative to the lowest isomer listed (eV)
CN[C@@H]1C[C@H](C)[C@@]1(C)F: 1.187
CC(C)[C@@H]1CNC[C@H]1F: 0.661
CN(C)C1(F)CCCC1: 0.627
CC(C)N1CCC[C@@H]1F: 0.473
CN[C@@H]1CCCC[C@H]1F: 0.465
NCC1(F)CCCCC1: 0.098
NC1(F)CCCCCC1: 0.000

C8H12FN5O2S (±0.03 eV)

CS(=O)(=O)[C@@H]1C[C@@H]2N[C@@]21CCn1nnc(F)n1: 0.319
N[C@@H]1SC[C@](F)(N(O)C/C=N\O)c2[nH]cnc21: 0.000

C4H8FN (±0.007 eV)

C[C@@H]1N[C@@H]1CF: 0.029
C[C@@H]1N[C@H]1CF: 0.000

C8H12O (±0.018 eV)

CC#C[C@@H]1C[C@H]1COC: 1.515
C[C@@H]1CCC=C1[C@H]1CO1: 0.132
CC#CCC(=O)CCC: 0.078
C=C(C)/C=C/C=C/CO: 0.000